Relaxed molecules, computed positions (Å). Atoms in the order of the SMILES, hydrogens last

{"atoms": ["C", "O", "C", "N", "C", "C", "O", "O", "S", "C", "O", "H", "H", "H", "H", "H", "H", "H", "H", "H", "H", "H"],
 "positions": [[2.322, -1.833, -0.417], [1.241, -1.708, 0.494], [1.178, -0.442, 1.098], [0.733, 0.634, 0.24], [-0.503, 0.395, -0.437], [-0.349, 0.419, -1.963], [0.739, 0.445, -2.475], [-1.472, 0.382, -2.665], [-1.748, 1.662, 0.043], [-1.918, 1.147, 1.746], [-3.006, 1.221, -0.649], [3.27, -1.618, 0.085], [2.327, -2.863, -0.758], [2.204, -1.171, -1.276], [0.475, -0.556, 1.921], [2.155, -0.155, 1.494], [1.437, 0.884, -0.444], [-0.958, -0.564, -0.169], [-2.244, 0.539, -2.073], [-2.677, 1.787, 2.188], [-0.964, 1.29, 2.249], [-2.24, 0.107, 1.767]]}

Bonds of each atom but hydrogen, with their lengths:
C1: O2 1.419, H12 1.094, H13 1.085, H14 1.091
O2: C1 1.419, C3 1.404
C3: O2 1.404, N4 1.446, H15 1.088, H16 1.093
N4: C3 1.446, C5 1.429, H17 1.013
C5: N4 1.429, C6 1.534, S9 1.840, H18 1.095
C6: C5 1.534, O7 1.203, O8 1.325
O7: C6 1.203
O8: C6 1.325, H19 0.985
S9: C5 1.840, C10 1.787, O11 1.502
C10: S9 1.787, H20 1.087, H21 1.088, H22 1.089
O11: S9 1.502

Double bonds: C6=O7, S9=O11

SMILES: COCN[C@H](C(=O)O)[S@](C)=O


{"atoms": ["C", "C", "C", "O", "C", "C", "C", "C", "O", "C", "C", "C", "C", "C", "C", "C", "H", "H", "H", "H", "H", "H", "H", "H", "H", "H", "H", "H", "H", "H", "H", "H"],
 "positions": [[-2.727, -1.74, -0.404], [-1.56, -1.091, -0.335], [-1.445, 0.267, -0.955], [-0.998, 1.186, 0.042], [-0.783, 2.444, -0.364], [-0.944, 2.948, -1.599], [-0.673, 4.358, -1.913], [-0.189, 5.285, -0.821], [-0.839, 4.77, -3.047], [-0.351, -1.678, 0.281], [0.93, -1.324, -0.15], [2.058, -1.914, 0.405], [1.952, -2.865, 1.417], [3.173, -3.522, 1.993], [0.674, -3.198, 1.867], [-0.456, -2.614, 1.314], [-2.836, -2.754, -0.045], [-3.597, -1.273, -0.843], [-0.727, 0.264, -1.781], [-2.411, 0.59, -1.345], [-0.445, 3.054, 0.462], [-1.289, 2.353, -2.431], [0.742, 4.922, -0.387], [-0.926, 5.354, -0.021], [-0.031, 6.268, -1.251], [1.058, -0.587, -0.931], [3.038, -1.626, 0.046], [4.01, -2.828, 2.035], [3.478, -4.371, 1.379], [2.983, -3.892, 2.999], [0.563, -3.915, 2.671], [-1.432, -2.868, 1.704]]}

Bonds of each atom but hydrogen, with their lengths:
C1: C2 1.337, H17 1.081, H18 1.081
C2: C1 1.337, C3 1.497, C10 1.478
C3: C2 1.497, O4 1.428, H19 1.094, H20 1.091
O4: C3 1.428, C5 1.339
C5: O4 1.339, C6 1.344, H21 1.081
C6: C5 1.344, C7 1.470, H22 1.079
C7: C6 1.470, C8 1.512, O9 1.218
C8: C7 1.512, H23 1.089, H24 1.090, H25 1.085
O9: C7 1.218
C10: C2 1.478, C11 1.397, C16 1.398
C11: C10 1.397, C12 1.389, H26 1.081
C12: C11 1.389, C13 1.393, H27 1.083
C13: C12 1.393, C14 1.501, C15 1.395
C14: C13 1.501, H28 1.088, H29 1.091, H30 1.089
C15: C13 1.395, C16 1.387, H31 1.083
C16: C10 1.398, C15 1.387, H32 1.081

Double bonds: C1=C2, C5=C6, C7=O9
Aromatic bonds: C10:C11, C10:C16, C11:C12, C12:C13, C13:C15, C15:C16

SMILES: C=C(CO/C=C/C(C)=O)c1ccc(C)cc1


{"atoms": ["C", "S", "C", "C", "O", "C", "O", "C", "O", "O", "H", "H", "H", "H", "H", "H", "H", "H", "H", "H"],
 "positions": [[2.299, -1.492, -2.041], [0.629, -1.258, -1.405], [0.764, 0.451, -0.8], [0.081, 0.588, 0.551], [0.606, -0.354, 1.484], [-1.436, 0.414, 0.442], [-1.942, 1.293, -0.521], [-2.148, 0.659, 1.771], [-3.129, 1.355, 1.815], [-1.652, 0.055, 2.843], [2.49, -0.814, -2.869], [3.036, -1.344, -1.255], [2.358, -2.516, -2.4], [0.316, 1.143, -1.509], [1.824, 0.678, -0.686], [0.294, 1.58, 0.951], [0.76, -1.168, 0.98], [-1.636, -0.63, 0.161], [-2.722, 1.696, -0.114], [-0.791, -0.337, 2.6]]}

Bonds of each atom but hydrogen, with their lengths:
C1: S2 1.802, H11 1.087, H12 1.088, H13 1.087
S2: C1 1.802, C3 1.818
C3: S2 1.818, C4 1.520, H14 1.087, H15 1.090
C4: C3 1.520, O5 1.426, C6 1.531, H16 1.091
O5: C4 1.426, H17 0.970
C6: C4 1.531, O7 1.399, C8 1.527, H18 1.099
O7: C6 1.399, H19 0.968
C8: C6 1.527, O9 1.204, O10 1.327
O9: C8 1.204
O10: C8 1.327, H20 0.977

Double bond: C8=O9

SMILES: CSC[C@H](O)[C@H](O)C(=O)O


{"atoms": ["C", "C", "C", "C", "C", "F", "C", "C", "O", "H", "H", "H", "H", "H", "H", "H", "H", "H", "H", "H"],
 "positions": [[0.248, 0.57, -1.386], [-0.211, -0.019, -0.271], [0.463, 0.122, 1.029], [0.978, 1.244, 1.551], [0.922, 2.586, 0.904], [2.071, 2.809, 0.136], [-1.392, -0.954, -0.308], [-0.943, -2.411, -0.36], [-0.218, -2.703, -1.538], [1.148, 1.168, -1.38], [-0.276, 0.447, -2.325], [0.511, -0.779, 1.634], [1.455, 1.187, 2.521], [0.888, 3.38, 1.647], [0.068, 2.668, 0.236], [-1.998, -0.747, -1.191], [-2.018, -0.809, 0.576], [-0.353, -2.658, 0.529], [-1.813, -3.064, -0.372], [0.466, -2.034, -1.631]]}

Bonds of each atom but hydrogen, with their lengths:
C1: C2 1.342, H10 1.081, H11 1.082
C2: C1 1.342, C3 1.471, C7 1.507
C3: C2 1.471, C4 1.340, H12 1.086
C4: C3 1.340, C5 1.491, H13 1.082
C5: C4 1.491, F6 1.400, H14 1.088, H15 1.087
F6: C5 1.400
C7: C2 1.507, C8 1.526, H16 1.091, H17 1.093
C8: C7 1.526, O9 1.414, H18 1.095, H19 1.088
O9: C8 1.414, H20 0.961

Double bonds: C1=C2, C3=C4

SMILES: C=C(/C=C\CF)CCO


{"atoms": ["S", "C", "C", "C", "C", "C", "Cl", "H", "H", "H", "H", "H", "H", "H"],
 "positions": [[2.807, 1.541, -0.305], [2.148, -0.149, -0.183], [0.912, -0.339, -1.006], [-0.25, -0.627, -0.477], [-1.404, -0.885, 0.085], [-2.333, 0.197, 0.527], [-2.52, 0.176, 2.313], [1.722, 2.149, 0.186], [1.965, -0.402, 0.858], [2.956, -0.781, -0.551], [0.998, -0.205, -2.078], [-1.714, -1.909, 0.253], [-3.332, 0.06, 0.123], [-1.956, 1.176, 0.258]]}

Bonds of each atom but hydrogen, with their lengths:
S1: C2 1.818, H8 1.337
C2: S1 1.818, C3 1.497, H9 1.087, H10 1.090
C3: C2 1.497, C4 1.309, H11 1.084
C4: C3 1.309, C5 1.309
C5: C4 1.309, C6 1.493, H12 1.083
C6: C5 1.493, Cl7 1.796, H13 1.086, H14 1.083
Cl7: C6 1.796

Double bonds: C3=C4, C4=C5

SMILES: SCC=C=CCCl


{"atoms": ["C", "O", "C", "C", "C", "C", "C", "C", "C", "S", "C", "H", "H", "H", "H", "H", "H", "H", "H", "H", "H", "H", "H", "H", "H"],
 "positions": [[-4.194, -1.177, 0.561], [-3.823, -1.885, 1.724], [-2.429, -2.138, 1.776], [-1.628, -0.896, 2.005], [-0.684, -0.45, 1.163], [0.081, 0.758, 1.393], [1.038, 1.261, 0.582], [1.498, 0.679, -0.659], [2.429, 1.277, -1.425], [2.919, 0.674, -2.983], [4.539, 1.451, -3.115], [-5.273, -1.058, 0.594], [-3.92, -1.735, -0.34], [-3.723, -0.192, 0.517], [-2.296, -2.835, 2.603], [-2.099, -2.63, 0.853], [-1.855, -0.334, 2.906], [-0.488, -1.021, 0.262], [-0.155, 1.304, 2.299], [1.516, 2.189, 0.875], [1.079, -0.264, -0.987], [2.873, 2.218, -1.117], [4.451, 2.532, -3.029], [4.924, 1.207, -4.102], [5.22, 1.066, -2.36]]}

Bonds of each atom but hydrogen, with their lengths:
C1: O2 1.411, H12 1.086, H13 1.095, H14 1.093
O2: C1 1.411, C3 1.418
C3: O2 1.418, C4 1.496, H15 1.090, H16 1.097
C4: C3 1.496, C5 1.341, H17 1.086
C5: C4 1.341, C6 1.448, H18 1.085
C6: C5 1.448, C7 1.352, H19 1.084
C7: C6 1.352, C8 1.446, H20 1.084
C8: C7 1.446, C9 1.346, H21 1.083
C9: C8 1.346, S10 1.741, H22 1.085
S10: C9 1.741, C11 1.802
C11: S10 1.802, H23 1.088, H24 1.087, H25 1.087

Double bonds: C4=C5, C6=C7, C8=C9

SMILES: COC/C=C/C=C\C=C\SC


{"atoms": ["C", "C", "C", "C", "C", "C", "C", "C", "C", "C", "C", "C", "C", "O", "C", "H", "H", "H", "H", "H", "H", "H", "H", "H", "H", "H", "H", "H", "H"],
 "positions": [[-2.266, -2.326, -0.311], [-1.369, -3.307, -0.231], [0.01, -3.19, 0.364], [0.339, -1.823, 0.894], [0.023, -1.475, 2.206], [0.299, -0.198, 2.682], [0.891, 0.744, 1.849], [1.215, 0.415, 0.534], [1.813, 1.446, -0.384], [0.756, 2.252, -1.058], [-0.6, 2.203, -1.057], [-1.042, 3.258, -1.923], [0.079, 3.863, -2.378], [1.189, 3.264, -1.862], [0.932, -0.867, 0.072], [-2.054, -1.333, 0.063], [-3.235, -2.498, -0.754], [-1.625, -4.287, -0.618], [0.741, -3.476, -0.397], [0.107, -3.927, 1.164], [-0.44, -2.207, 2.855], [0.055, 0.062, 3.703], [1.104, 1.739, 2.219], [2.466, 2.116, 0.178], [2.433, 0.961, -1.141], [-1.204, 1.501, -0.51], [-2.054, 3.526, -2.167], [0.256, 4.691, -3.038], [1.175, -1.127, -0.953]]}

Bonds of each atom but hydrogen, with their lengths:
C1: C2 1.332, H16 1.082, H17 1.079
C2: C1 1.332, C3 1.506, H18 1.084
C3: C2 1.506, C4 1.503, H19 1.093, H20 1.092
C4: C3 1.503, C5 1.394, C15 1.393
C5: C4 1.394, C6 1.390, H21 1.082
C6: C5 1.390, C7 1.390, H22 1.081
C7: C6 1.390, C8 1.394, H23 1.083
C8: C7 1.394, C9 1.504, C15 1.392
C9: C8 1.504, C10 1.490, H24 1.091, H25 1.092
C10: C9 1.490, C11 1.357, O14 1.363
C11: C10 1.357, C12 1.435, H26 1.076
C12: C11 1.435, C13 1.353, H27 1.075
C13: C12 1.353, O14 1.363, H28 1.074
O14: C10 1.363, C13 1.363
C15: C4 1.393, C8 1.392, H29 1.085

Double bond: C1=C2
Aromatic bonds: C4:C5, C4:C15, C5:C6, C6:C7, C7:C8, C8:C15, C10:C11, C10:O14, C11:C12, C12:C13, C13:O14

SMILES: C=CCc1cccc(Cc2ccco2)c1


{"atoms": ["C", "C", "C", "C", "C", "C", "O", "O", "C", "Si", "H", "H", "H", "H", "H", "H", "H", "H", "H", "H", "H", "H", "H", "H"],
 "positions": [[-2.183, 2.214, 1.825], [-0.907, 1.394, 2.008], [-0.859, 0.784, 3.409], [-0.839, 0.316, 0.977], [0.123, 0.189, 0.061], [0.091, -0.921, -0.91], [-0.752, -1.78, -0.983], [1.157, -0.859, -1.738], [1.214, -1.908, -2.725], [2.758, -1.627, -3.758], [-2.217, 2.678, 0.842], [-3.062, 1.577, 1.929], [-2.245, 2.998, 2.58], [-0.044, 2.051, 1.879], [0.059, 0.218, 3.561], [-0.913, 1.565, 4.167], [-1.702, 0.108, 3.558], [-1.638, -0.42, 0.978], [0.952, 0.88, -0.003], [0.309, -1.886, -3.332], [1.23, -2.877, -2.225], [2.686, -0.317, -4.429], [2.828, -2.699, -4.77], [3.956, -1.678, -2.902]]}

Bonds of each atom but hydrogen, with their lengths:
C1: C2 1.528, H11 1.088, H12 1.091, H13 1.090
C2: C1 1.528, C3 1.529, C4 1.493, H14 1.092
C3: C2 1.529, H15 1.089, H16 1.090, H17 1.091
C4: C2 1.493, C5 1.334, H18 1.086
C5: C4 1.334, C6 1.475, H19 1.081
C6: C5 1.475, O7 1.206, O8 1.351
O7: C6 1.206
O8: C6 1.351, C9 1.441
C9: O8 1.441, Si10 1.879, H20 1.090, H21 1.091
Si10: C9 1.879, H22 1.474, H23 1.476, H24 1.473

Double bonds: C4=C5, C6=O7

SMILES: CC(C)/C=C/C(=O)OC[SiH3]